Conformers, calculated (isolated molecules, atoms numbered as in the SMILES, hydrogens last, from a machine-learned potential, ±0.1 kcal/mol):

C=Cc1cccc(C(=O)NCS)c1:

| conformer | shape | energy above the lowest (kcal/mol) |
| --- | --- | --- |
| 1 | C1-C2-C3-C4 -168°; C6-C7-C8-O9 22°; C7-C8-N10-C11 174°; C8-N10-C11-S12 -75°; N10-C11-S12-H23 69° | 0.00 |
| 2 | C1-C2-C3-C4 -6°; C6-C7-C8-O9 22°; C7-C8-N10-C11 173°; C8-N10-C11-S12 -74°; N10-C11-S12-H23 70° | 0.04 |
| 3 | C1-C2-C3-C4 0°; C6-C7-C8-O9 -152°; C7-C8-N10-C11 -174°; C8-N10-C11-S12 76°; N10-C11-S12-H23 -69° | 0.52 |
| 4 | C1-C2-C3-C4 -13°; C6-C7-C8-O9 -28°; C7-C8-N10-C11 174°; C8-N10-C11-S12 -77°; N10-C11-S12-H23 70° | 0.65 |
| 5 | C1-C2-C3-C4 -175°; C6-C7-C8-O9 158°; C7-C8-N10-C11 -176°; C8-N10-C11-S12 -165°; N10-C11-S12-H23 70° | 1.82 |

CCO[C@]12CCCCC[C@H]1CSCC2:

| conformer | shape | energy above the lowest (kcal/mol) |
| --- | --- | --- |
| 1 | C1-C2-O3-C4 174°; C2-O3-C4-C5 -71°; O3 on C4 axial; C5 on C4 equatorial; C9 on C10 axial | 0.00 |
| 2 | C1-C2-O3-C4 178°; C2-O3-C4-C5 56°; O3 on C4 axial; C5 on C4 equatorial; C9 on C10 axial | 0.23 |

CCO[C@]12CCCCC[C@@H]1CSCC2:

| conformer | shape | energy above the lowest (kcal/mol) |
| --- | --- | --- |
| 1 | C1-C2-O3-C4 178°; C2-O3-C4-C5 -59°; O3 on C4 axial; C5 on C4 equatorial; C9 on C10 equatorial | 0.00 |
| 2 | C1-C2-O3-C4 163°; C2-O3-C4-C5 -67°; O3 on C4 axial; C5 on C4 equatorial; C9 on C10 equatorial | 0.63 |
| 3 | C1-C2-O3-C4 173°; C2-O3-C4-C5 -63°; O3 on C4 axial; C5 on C4 equatorial; C9 on C10 equatorial | 1.33 |

CC/C(C)=C\F:

| conformer | shape | energy above the lowest (kcal/mol) |
| --- | --- | --- |
| 1 | C1-C2-C3-C4 -70° | 0.00 |
| 2 | C1-C2-C3-C4 180° | 1.95 |

15
CC/C(C)=C\F conformer 1, 0.00 kcal/mol
C -1.1375 0.1971 1.4440
C -0.0860 -0.6999 0.7915
C 0.5317 -0.0700 -0.4225
C -0.3069 0.0767 -1.6561
C 1.7848 0.3684 -0.4375
F 2.5929 0.2697 0.6386
H -1.5451 -0.2749 2.3364
H -0.6976 1.1503 1.7338
H -1.9662 0.3998 0.7668
H -0.5494 -1.6440 0.4948
H 0.6917 -0.9360 1.5151
H -1.1786 0.7038 -1.4680
H -0.6715 -0.8967 -1.9875
H 0.2596 0.5236 -2.4711
H 2.2781 0.8322 -1.2783

15
CC/C(C)=C\F conformer 2, 1.95 kcal/mol
C -1.6474 -1.0962 0.3416
C -0.8134 0.1705 0.4719
C 0.5408 0.2024 -0.1789
C 1.2971 1.4889 -0.0087
C 1.1274 -0.7668 -0.8728
F 0.5737 -1.9730 -1.1081
H -1.1416 -1.9538 0.7780
H -2.5959 -0.9605 0.8593
H -1.8586 -1.3299 -0.6989
H -0.6648 0.3990 1.5319
H -1.3795 1.0195 0.0764
H 2.2719 1.4540 -0.4911
H 0.7351 2.3222 -0.4330
H 1.4470 1.7065 1.0497
H 2.1082 -0.6828 -1.3172

CP(C)COC(=O)OC[SiH3]:

| conformer | shape | energy above the lowest (kcal/mol) |
| --- | --- | --- |
| 1 | C1-P2-C4-O5 -50°; P2-C4-O5-C6 101°; C4-O5-C6-O7 4°; O5-C6-O8-C9 179°; C6-O8-C9-Si10 -85° | 0.00 |
| 2 | C1-P2-C4-O5 -50°; P2-C4-O5-C6 100°; C4-O5-C6-O7 3°; O5-C6-O8-C9 -179°; C6-O8-C9-Si10 86° | 0.27 |
| 3 | C1-P2-C4-O5 51°; P2-C4-O5-C6 -177°; C4-O5-C6-O7 0°; O5-C6-O8-C9 179°; C6-O8-C9-Si10 -86° | 0.56 |
| 4 | C1-P2-C4-O5 -173°; P2-C4-O5-C6 -177°; C4-O5-C6-O7 1°; O5-C6-O8-C9 -180°; C6-O8-C9-Si10 -179° | 1.56 |
| 5 | C1-P2-C4-O5 -175°; P2-C4-O5-C6 104°; C4-O5-C6-O7 0°; O5-C6-O8-C9 -180°; C6-O8-C9-Si10 177° | 1.88 |

COC(=O)[C@H]1C[C@H]1/C=C/[C@H]1CO1:

| conformer | shape | energy above the lowest (kcal/mol) |
| --- | --- | --- |
| 1 | C1-O2-C3-O4 0°; O2-C3-C5-C6 161°; C6-C7-C8-C9 -152°; C8-C9-C10-C11 34° | 0.00 |
| 2 | C1-O2-C3-O4 0°; O2-C3-C5-C6 167°; C6-C7-C8-C9 -24°; C8-C9-C10-C11 -73° | 0.15 |